# Conformers (computed, gas phase, atoms numbered as in the SMILES, hydrogens last, ±0.1 kcal/mol)

## C=C[C@H]([SiH3])OC/C=C\Cc1ccccc1

{"conformer": "1", "shape": "C1-C2-C3-Si4 -106°; C2-C3-O5-C6 -71°; C3-O5-C6-C7 -75°; O5-C6-C7-C8 115°; C7-C8-C9-C10 112°", "delta_e_kcal_per_mol": 0.00}
{"conformer": "2", "shape": "C1-C2-C3-Si4 102°; C2-C3-O5-C6 -78°; C3-O5-C6-C7 176°; O5-C6-C7-C8 -116°; C7-C8-C9-C10 -110°", "delta_e_kcal_per_mol": 0.71}
{"conformer": "3", "shape": "C1-C2-C3-Si4 102°; C2-C3-O5-C6 -75°; C3-O5-C6-C7 -70°; O5-C6-C7-C8 -85°; C7-C8-C9-C10 112°", "delta_e_kcal_per_mol": 0.76}
{"conformer": "4", "shape": "C1-C2-C3-Si4 -101°; C2-C3-O5-C6 -93°; C3-O5-C6-C7 67°; O5-C6-C7-C8 -123°; C7-C8-C9-C10 100°", "delta_e_kcal_per_mol": 1.24}
{"conformer": "5", "shape": "C1-C2-C3-Si4 106°; C2-C3-O5-C6 -80°; C3-O5-C6-C7 167°; O5-C6-C7-C8 8°; C7-C8-C9-C10 -106°", "delta_e_kcal_per_mol": 1.43}

## NCc1csnn1

{"conformer": "1", "shape": "H8-N1-C2-C3 170°; N1-C2-C3-C4 -19°", "delta_e_kcal_per_mol": 0.00}
{"conformer": "2", "shape": "H8-N1-C2-C3 -58°; N1-C2-C3-C4 -118°", "delta_e_kcal_per_mol": 0.16}

## CC[C@]1(S[C@H]2CCCc3[nH]nc(Cl)c32)C[C@H]1Cl

{"conformer": "1", "shape": "C1-C2-C3-S4 57°; C2-C3-S4-C5 54°; C3-S4-C5-C6 69°", "delta_e_kcal_per_mol": 0.00}
{"conformer": "2", "shape": "C1-C2-C3-S4 64°; C2-C3-S4-C5 83°; C3-S4-C5-C6 -177°", "delta_e_kcal_per_mol": 1.49}
{"conformer": "3", "shape": "C1-C2-C3-S4 -60°; C2-C3-S4-C5 -69°; C3-S4-C5-C6 96°", "delta_e_kcal_per_mol": 1.93}
{"conformer": "4", "shape": "C1-C2-C3-S4 -64°; C2-C3-S4-C5 -71°; C3-S4-C5-C6 180°", "delta_e_kcal_per_mol": 1.95}
{"conformer": "5", "shape": "C1-C2-C3-S4 163°; C2-C3-S4-C5 53°; C3-S4-C5-C6 70°", "delta_e_kcal_per_mol": 2.45}

## CS[C@H]1CN[C@@](C(C)(C)C)(C(C)(C)CN(C)C)C1

{"conformer": "1", "shape": "C1-S2-C3-C4 67°; N5-C6-C7-C8 51°; N5-C6-C11-C12 -72°; C6-C11-C14-N15 176°; C11-C14-N15-C16 125°", "delta_e_kcal_per_mol": 0.00}
{"conformer": "2", "shape": "C1-S2-C3-C4 178°; N5-C6-C7-C8 -68°; N5-C6-C11-C12 -72°; C6-C11-C14-N15 177°; C11-C14-N15-C16 124°", "delta_e_kcal_per_mol": 0.22}
{"conformer": "3", "shape": "C1-S2-C3-C4 68°; N5-C6-C7-C8 176°; N5-C6-C11-C12 164°; C6-C11-C14-N15 171°; C11-C14-N15-C16 127°", "delta_e_kcal_per_mol": 0.51}
{"conformer": "4", "shape": "C1-S2-C3-C4 174°; N5-C6-C7-C8 56°; N5-C6-C11-C12 173°; C6-C11-C14-N15 58°; C11-C14-N15-C16 86°; hydrogen bond N5-H···N15 2.19 Å", "delta_e_kcal_per_mol": 0.60}
{"conformer": "5", "shape": "C1-S2-C3-C4 -64°; N5-C6-C7-C8 -65°; N5-C6-C11-C12 45°; C6-C11-C14-N15 -175°; C11-C14-N15-C16 115°", "delta_e_kcal_per_mol": 1.12}

## C1CNC[C@H]2CCN[C@H]2C1

{"conformer": "1", "shape": "differs in other angles", "delta_e_kcal_per_mol": 0.00}
{"conformer": "2", "shape": "differs in other angles", "delta_e_kcal_per_mol": 0.00}
{"conformer": "3", "shape": "differs in other angles", "delta_e_kcal_per_mol": 1.66}
{"conformer": "4", "shape": "differs in other angles", "delta_e_kcal_per_mol": 2.54}
{"conformer": "5", "shape": "differs in other angles", "delta_e_kcal_per_mol": 2.97}

## C1CNC[C@H]2CCN[C@@H]2C1

{"conformer": "1", "shape": "differs in other angles", "delta_e_kcal_per_mol": 0.00}
{"conformer": "2", "shape": "differs in other angles", "delta_e_kcal_per_mol": 1.58}
{"conformer": "3", "shape": "differs in other angles", "delta_e_kcal_per_mol": 4.23}